Calculated enthalpies of homolysis (isolated molecules, 298.15 K, from a machine-learned potential, ±1.8 kJ/mol)

**OCN1CCCC1**

bond: radicals formed | enthalpy of homolysis (kJ/mol)
C-O: hydroxyl radical ([OH]) + [CH2]N1CCCC1 | 378.2
C-N: [CH2]O + C1CC[N]C1 | 330.0
O-H: [O]CN1CCCC1 + hydrogen atom ([H]) | 439.4
C-H: O[CH]N1CCCC1 + hydrogen atom ([H]) | 398.6
C-H: OCN1[CH]CCC1 + hydrogen atom ([H]) | 380.2
C-H: OCN1C[CH]CC1 + hydrogen atom ([H]) | 408.1

**ON1CCC(Br)C1**

N-O: hydroxyl radical ([OH]) + BrC1CC[N]C1 | 248.2
C-Br: ON1C[CH]CC1 + bromine atom ([Br]) | 289.1
O-H: [O]N1CCC(Br)C1 + hydrogen atom ([H]) | 308.5
C-H: ON1[CH]CC(Br)C1 + hydrogen atom ([H]) | 393.7
C-H: ON1C[CH]C(Br)C1 + hydrogen atom ([H]) | 403.2
C-H: ON1CC[C](Br)C1 + hydrogen atom ([H]) | 405.9
C-H: ON1[CH]C(Br)CC1 + hydrogen atom ([H]) | 379.9

**ON1CCC(C(F)(F)F)C1**

N-O: hydroxyl radical ([OH]) + FC(F)(F)C1CC[N]C1 | 255.1
C-C: ON1C[CH]CC1 + F[C](F)F | 417.6
C-F: ON1CCC([C](F)F)C1 + fluorine atom ([F]) | 534.6
O-H: [O]N1CCC(C(F)(F)F)C1 + hydrogen atom ([H]) | 315.1
C-H: ON1[CH]CC(C(F)(F)F)C1 + hydrogen atom ([H]) | 398.1
C-H: ON1C[CH]C(C(F)(F)F)C1 + hydrogen atom ([H]) | 415.8
C-H: ON1CC[C](C(F)(F)F)C1 + hydrogen atom ([H]) | 417.8
C-H: ON1[CH]C(C(F)(F)F)CC1 + hydrogen atom ([H]) | 395.0

**ON1CCC(Cc2ccccc2)C1**

N-O: hydroxyl radical ([OH]) + c1ccc(CC2CC[N]C2)cc1 | 248.6
C-C: ON1C[CH]CC1 + benzyl radical ([CH2]c1ccccc1) | 315.6
C-C: [CH2]C1CCN(O)C1 + phenyl radical ([c]1ccccc1) | 429.8
O-H: [O]N1CCC(Cc2ccccc2)C1 + hydrogen atom ([H]) | 302.6
C-H: ON1[CH]CC(Cc2ccccc2)C1 + hydrogen atom ([H]) | 388.6
C-H: ON1C[CH]C(Cc2ccccc2)C1 + hydrogen atom ([H]) | 410.6
C-H: ON1CC[C](Cc2ccccc2)C1 + hydrogen atom ([H]) | 402.1
C-H: ON1CCC([CH]c2ccccc2)C1 + hydrogen atom ([H]) | 370.0
C-H: ON1CCC(Cc2[c]cccc2)C1 + hydrogen atom ([H]) | 469.8
C-H: ON1CCC(Cc2c[c]ccc2)C1 + hydrogen atom ([H]) | 470.0
C-H: ON1CCC(Cc2cc[c]cc2)C1 + hydrogen atom ([H]) | 472.0
C-H: ON1[CH]C(Cc2ccccc2)CC1 + hydrogen atom ([H]) | 387.3

**ON1CCC(Cl)C1**

N-O: hydroxyl radical ([OH]) + ClC1CC[N]C1 | 248.2
C-Cl: ON1C[CH]CC1 + chlorine atom ([Cl]) | 347.8
O-H: [O]N1CCC(Cl)C1 + hydrogen atom ([H]) | 311.0
C-H: ON1[CH]CC(Cl)C1 + hydrogen atom ([H]) | 394.1
C-H: ON1C[CH]C(Cl)C1 + hydrogen atom ([H]) | 410.1
C-H: ON1CC[C](Cl)C1 + hydrogen atom ([H]) | 402.8
C-H: ON1[CH]C(Cl)CC1 + hydrogen atom ([H]) | 378.6

**ON1CCC(S)C1**

N-O: hydroxyl radical ([OH]) + SC1CC[N]C1 | 250.0
C-S: ON1C[CH]CC1 + sulfanyl radical ([SH]) | 303.3
O-H: [O]N1CCC(S)C1 + hydrogen atom ([H]) | 309.1
C-H: ON1[CH]CC(S)C1 + hydrogen atom ([H]) | 390.8
C-H: ON1C[CH]C(S)C1 + hydrogen atom ([H]) | 405.6
C-H: ON1CC[C](S)C1 + hydrogen atom ([H]) | 386.3
S-H: ON1CCC([S])C1 + hydrogen atom ([H]) | 363.8
C-H: ON1[CH]C(S)CC1 + hydrogen atom ([H]) | 387.5